# Bond dissociation enthalpy by substituent, computed (isolated molecules, 298.15 K, machine-learned potential, ±2 kJ/mol)

substituent: molecule, product, bond dissociation enthalpy (kJ/mol)
cyano: N#Cc1ccc2cc(C(=O)O)oc2c1, N#Cc1ccc2[c]c(C(=O)O)oc2c1 + [H], 508.5
methoxy: COc1ccc2cc(C(=O)O)oc2c1, COc1ccc2[c]c(C(=O)O)oc2c1 + [H], 505.6
acetyl: CC(=O)c1ccc2cc(C(=O)O)oc2c1, CC(=O)c1ccc2[c]c(C(=O)O)oc2c1 + [H], 506.9
acetamido: CC(=O)Nc1ccc2cc(C(=O)O)oc2c1, CC(=O)Nc1ccc2[c]c(C(=O)O)oc2c1 + [H], 506.3
acetoxy: CC(=O)Oc1ccc2cc(C(=O)O)oc2c1, CC(=O)Oc1ccc2[c]c(C(=O)O)oc2c1 + [H], 506.4
aminomethyl: NCc1ccc2cc(C(=O)O)oc2c1, NCc1ccc2[c]c(C(=O)O)oc2c1 + [H], 506.1
amino: Nc1ccc2cc(C(=O)O)oc2c1, Nc1ccc2[c]c(C(=O)O)oc2c1 + [H], 505.1
bromo: O=C(O)c1cc2ccc(Br)cc2o1, O=C(O)c1[c]c2ccc(Br)cc2o1 + [H], 507.2
hydroxy: O=C(O)c1cc2ccc(O)cc2o1, O=C(O)c1[c]c2ccc(O)cc2o1 + [H], 505.9
tert-butyl: CC(C)(C)c1ccc2cc(C(=O)O)oc2c1, CC(C)(C)c1ccc2[c]c(C(=O)O)oc2c1 + [H], 505.6
methoxycarbonyl: COC(=O)c1ccc2cc(C(=O)O)oc2c1, COC(=O)c1ccc2[c]c(C(=O)O)oc2c1 + [H], 507.0
chloro: O=C(O)c1cc2ccc(Cl)cc2o1, O=C(O)c1[c]c2ccc(Cl)cc2o1 + [H], 507.1
methyl: Cc1ccc2cc(C(=O)O)oc2c1, Cc1ccc2[c]c(C(=O)O)oc2c1 + [H], 506.1
mercapto: O=C(O)c1cc2ccc(S)cc2o1, O=C(O)c1[c]c2ccc(S)cc2o1 + [H], 506.3
ethynyl: C#Cc1ccc2cc(C(=O)O)oc2c1, C#Cc1ccc2[c]c(C(=O)O)oc2c1 + [H], 507.0
nitro: O=C(O)c1cc2ccc([N+](=O)[O-])cc2o1, O=C(O)c1[c]c2ccc([N+](=O)[O-])cc2o1 + [H], 508.8
hydroxymethyl: O=C(O)c1cc2ccc(CO)cc2o1, O=C(O)c1[c]c2ccc(CO)cc2o1 + [H], 506.2
cyclopropyl: O=C(O)c1cc2ccc(C3CC3)cc2o1, O=C(O)c1[c]c2ccc(C3CC3)cc2o1 + [H], 505.6
trifluoromethyl: O=C(O)c1cc2ccc(C(F)(F)F)cc2o1, O=C(O)c1[c]c2ccc(C(F)(F)F)cc2o1 + [H], 507.4
methylthio: CSc1ccc2cc(C(=O)O)oc2c1, CSc1ccc2[c]c(C(=O)O)oc2c1 + [H], 505.9
ethyl: CCc1ccc2cc(C(=O)O)oc2c1, CCc1ccc2[c]c(C(=O)O)oc2c1 + [H], 505.6
H: O=C(O)c1cc2ccccc2o1, O=C(O)c1[c]c2ccccc2o1 + [H], 506.1
methylsulfonyl: CS(=O)(=O)c1ccc2cc(C(=O)O)oc2c1, CS(=O)(=O)c1ccc2[c]c(C(=O)O)oc2c1 + [H], 508.3
vinyl: C=Cc1ccc2cc(C(=O)O)oc2c1, C=Cc1ccc2[c]c(C(=O)O)oc2c1 + [H], 506.3
dimethylamino: CN(C)c1ccc2cc(C(=O)O)oc2c1, CN(C)c1ccc2[c]c(C(=O)O)oc2c1 + [H], 504.6
carbamoyl: NC(=O)c1ccc2cc(C(=O)O)oc2c1, NC(=O)c1ccc2[c]c(C(=O)O)oc2c1 + [H], 506.9
isopropyl: CC(C)c1ccc2cc(C(=O)O)oc2c1, CC(C)c1ccc2[c]c(C(=O)O)oc2c1 + [H], 505.6
fluoro: O=C(O)c1cc2ccc(F)cc2o1, O=C(O)c1[c]c2ccc(F)cc2o1 + [H], 506.8
phenyl: O=C(O)c1cc2ccc(-c3ccccc3)cc2o1, O=C(O)c1[c]c2ccc(-c3ccccc3)cc2o1 + [H], 506.0
carboxy: O=C(O)c1ccc2cc(C(=O)O)oc2c1, O=C(O)c1ccc2[c]c(C(=O)O)oc2c1 + [H], 507.4
formyl: O=Cc1ccc2cc(C(=O)O)oc2c1, O=Cc1ccc2[c]c(C(=O)O)oc2c1 + [H], 507.5

methylsulfonyl: CS(=O)(=O)C1C=CC=C1, CS(=O)(=O)C1[C]=CC=C1 + [H], 494.8
4-nitrophenyl: O=[N+]([O-])c1ccc(C2C=CC=C2)cc1, O=[N+]([O-])c1ccc(C2[C]=CC=C2)cc1 + [H], 488.6
methyl: CC1C=CC=C1, CC1[C]=CC=C1 + [H], 485.3
propynyl: CC#CC1C=CC=C1, CC#CC1[C]=CC=C1 + [H], 489.6
H: C1=CCC=C1 (cyclopentadiene), [C]1=CC=CC1 + [H], 486.0
propargyl: C#CCC1C=CC=C1, C#CCC1[C]=CC=C1 + [H], 486.1
4-methoxyphenyl: COc1ccc(C2C=CC=C2)cc1, COc1ccc(C2[C]=CC=C2)cc1 + [H], 487.4
4-aminophenyl: Nc1ccc(C2C=CC=C2)cc1, Nc1ccc(C2[C]=CC=C2)cc1 + [H], 487.0
bromo: BrC1C=CC=C1, BrC1[C]=CC=C1 + [H], 492.6
4-chlorophenyl: Clc1ccc(C2C=CC=C2)cc1, Clc1ccc(C2[C]=CC=C2)cc1 + [H], 488.0
2-oxopropyl: CC(=O)CC1C=CC=C1, CC(=O)CC1[C]=CC=C1 + [H], 485.2
mercapto: SC1C=CC=C1, SC1[C]=CC=C1 + [H], 490.8
carboxy: O=C(O)C1C=CC=C1, O=C(O)C1[C]=CC=C1 + [H], 491.4
hydroxymethyl: OCC1C=CC=C1, OCC1[C]=CC=C1 + [H], 483.5
fluoro: FC1C=CC=C1, FC1[C]=CC=C1 + [H], 490.1
cyano: N#CC1C=CC=C1, N#CC1[C]=CC=C1 + [H], 493.1
nitro: O=[N+]([O-])C1C=CC=C1, O=[N+]([O-])C1[C]=CC=C1 + [H], 491.8
4-cyanophenyl: N#Cc1ccc(C2C=CC=C2)cc1, N#Cc1ccc(C2[C]=CC=C2)cc1 + [H], 488.5
chloro: ClC1C=CC=C1, ClC1[C]=CC=C1 + [H], 492.3
acetyl: CC(=O)C1C=CC=C1, CC(=O)C1[C]=CC=C1 + [H], 486.8
formyl: O=CC1C=CC=C1, O=CC1[C]=CC=C1 + [H], 489.0
isopropyl: CC(C)C1C=CC=C1, CC(C)C1[C]=CC=C1 + [H], 483.1
methoxymethyl: COCC1C=CC=C1, COCC1[C]=CC=C1 + [H], 488.8
carboxymethyl: O=C(O)CC1C=CC=C1, O=C(O)CC1[C]=CC=C1 + [H], 485.8
trifluoromethoxy: FC(F)(F)OC1C=CC=C1, FC(F)(F)OC1[C]=CC=C1 + [H], 491.7
2-furyl: C1=CC(c2ccco2)C=C1, [C]1=CC=CC1c1ccco1 + [H], 488.5
2-hydroxyethyl: OCCC1C=CC=C1, OCCC1[C]=CC=C1 + [H], 485.3
4-methylphenyl: Cc1ccc(C2C=CC=C2)cc1, Cc1ccc(C2[C]=CC=C2)cc1 + [H], 487.4
phenyl: C1=CC(c2ccccc2)C=C1, [C]1=CC=CC1c1ccccc1 + [H], 487.6
cyanomethyl: N#CCC1C=CC=C1, N#CCC1[C]=CC=C1 + [H], 487.3
tert-butyl: CC(C)(C)C1C=CC=C1, CC(C)(C)C1[C]=CC=C1 + [H], 482.3
acetoxy: CC(=O)OC1C=CC=C1, CC(=O)OC1[C]=CC=C1 + [H], 490.2
cyclobutyl: C1=CC(C2CCC2)C=C1, [C]1=CC=CC1C1CCC1 + [H], 485.3
acetamido: CC(=O)NC1C=CC=C1, CC(=O)NC1[C]=CC=C1 + [H], 488.2
difluoromethyl: FC(F)C1C=CC=C1, FC(F)C1[C]=CC=C1 + [H], 490.6
methoxycarbonyl: COC(=O)C1C=CC=C1, COC(=O)C1[C]=CC=C1 + [H], 490.8
vinyl: C=CC1C=CC=C1, C=CC1[C]=CC=C1 + [H], 487.4
4-(trifluoromethyl)phenyl: FC(F)(F)c1ccc(C2C=CC=C2)cc1, FC(F)(F)c1ccc(C2[C]=CC=C2)cc1 + [H], 488.3
aminomethyl: NCC1C=CC=C1, NCC1[C]=CC=C1 + [H], 484.5
cyclopropyl: C1=CC(C2CC2)C=C1, [C]1=CC=CC1C1CC1 + [H], 486.3

fluoro: FC(Cl)c1ccccc1, FC(Cl)c1c[c]ccc1 + [H], 472.8
ethyl: CCC(Cl)c1ccccc1, CCC(Cl)c1c[c]ccc1 + [H], 471.6
dimethylphosphino: CP(C)C(Cl)c1ccccc1, CP(C)C(Cl)c1c[c]ccc1 + [H], 471.9
hydroxy: OC(Cl)c1ccccc1, OC(Cl)c1c[c]ccc1 + [H], 471.9
4-cyanophenyl: N#Cc1ccc(C(Cl)c2ccccc2)cc1, N#Cc1ccc(C(Cl)c2c[c]ccc2)cc1 + [H], 472.8
cyclopropyl: ClC(c1ccccc1)C1CC1, ClC(c1c[c]ccc1)C1CC1 + [H], 471.6